Bond lengths and angles (calculated, isolated molecules, atoms numbered as in the SMILES, hydrogens last)

N#C[C@@H]1CCC[C@H](OC[N+](=O)[O-])[C@H]1C(=O)O

bond	length (Å)
N1#C2	1.156
C2-C3	1.466
C3-C4	1.533
C4-C5	1.522
C5-C6	1.524
C6-C7	1.515
C7-O8	1.434
O8-C9	1.367
C9-N10	1.526
N10=O11	1.217
N10-O12	1.218
C7-C13	1.527
C13-C14	1.510
C14=O15	1.206
C14-O16	1.337
C13-C3	1.543

angle	value (degrees)
N1-C2-C3	179.1
C2-C3-C4	110.6
C2-C3-C13	111.1
C4-C3-C13	110.5
C3-C4-C5	110.5
C4-C5-C6	111.3
C5-C6-C7	110.6
C6-C7-O8	109.0
C6-C7-C13	110.9
O8-C7-C13	108.3
C7-O8-C9	116.5
O8-C9-N10	112.7
C9-N10-O11	118.8
C9-N10-O12	114.9

N#C[C@@H]1CCC[C@H]1C(F)F

bond	length (Å)
N1#C2	1.156
C2-C3	1.460
C3-C4	1.539
C4-C5	1.523
C5-C6	1.529
C6-C7	1.543
C7-C8	1.507
C8-F9	1.357
C8-F10	1.365
C7-C3	1.555

angle	value (degrees)
N1-C2-C3	178.1
C2-C3-C4	113.0
C2-C3-C7	112.8
C4-C3-C7	105.1
C3-C4-C5	102.8
C4-C5-C6	102.9
C5-C6-C7	105.0
C6-C7-C8	111.7
C6-C7-C3	105.6
C8-C7-C3	111.1
C7-C8-F9	110.5
C7-C8-F10	110.3
F9-C8-F10	106.7

N#C[C@@H]1CCC[C@@H]1OC(F)(F)F

bond	length (Å)
N1#C2	1.156
C2-C3	1.459
C3-C4	1.540
C4-C5	1.546
C5-C6	1.542
C6-C7	1.519
C7-O8	1.442
O8-C9	1.339
C9-F10	1.318
C9-F11	1.335
C9-F12	1.341
C7-C3	1.528

angle	value (degrees)
N1-C2-C3	179.4
C2-C3-C4	114.3
C2-C3-C7	114.1
C4-C3-C7	103.3
C3-C4-C5	104.6
C4-C5-C6	106.1
C5-C6-C7	104.6
C6-C7-O8	110.0
C6-C7-C3	102.2
O8-C7-C3	106.3
C7-O8-C9	115.6
O8-C9-F10	108.4
O8-C9-F11	112.6
O8-C9-F12	112.4

N#C[C@@H]1CCC[C@@]2(C(F)F)CCCCCC[C@@H]12

bond	length (Å)
N1#C2	1.157
C2-C3	1.468
C3-C4	1.535
C4-C5	1.522
C5-C6	1.527
C6-C7	1.538
C7-C8	1.535
C8-F9	1.365
C8-F10	1.362
C7-C11	1.551
C11-C12	1.535
C12-C13	1.535
C13-C14	1.524
C14-C15	1.521
C15-C16	1.528
C16-C17	1.547
C17-C3	1.555
C17-C7	1.561

angle	value (degrees)
N1-C2-C3	177.9
C2-C3-C4	110.5
C2-C3-C17	115.0
C4-C3-C17	111.6
C3-C4-C5	111.5
C4-C5-C6	111.1
C5-C6-C7	113.9
C6-C7-C8	107.9
C6-C7-C11	109.6
C6-C7-C17	110.0
C8-C7-C11	104.4
C8-C7-C17	108.4
C11-C7-C17	116.1
C7-C8-F9	110.6